# Reaction enthalpies from bond strengths (calculated, gas phase, 298.15 K, bond dissociation enthalpies in kcal/mol, machine-learned potential, ±0.7 kcal/mol)

C=CCCC(C(=O)O)c1ccc(C(F)(F)F)cc1 + C -> CCCC(C(=O)O)c1ccc(C(F)(F)F)cc1 + C=C; broken C-C in C=CCCC(C(=O)O)c1ccc(C(F)(F)F)cc1 101.3, C-H in C 104.7; formed C-C in CCCC(C(=O)O)c1ccc(C(F)(F)F)cc1 89.9, C-H in C=C 110.5; ΔH 206.0 - 200.4 = 5.6 kcal/mol